# Computed reaction enthalpies from bond strengths (gas phase, 298.15 K, bond dissociation enthalpies in kJ/mol, ±2 kJ/mol)

C=CCC(N)Cc1ccccc1 + hydrogen sulfide (S) → NS + C=CCCCc1ccccc1; broken N-C in C=CCC(N)Cc1ccccc1 368.6, S-H in hydrogen sulfide (S) 380.5; formed N-S in NS 278.6, C-H in C=CCCCc1ccccc1 416.3; ΔH 749.1 - 694.9 = 54.2 kJ/mol